Reaction energies (calculated, gas phase, 298.15 K, from a machine-learned potential, ±0.6 kcal/mol)

reaction	type	reaction enthalpy (kcal/mol)	ΔG (kcal/mol)
COCC=NCC(F)(F)F + hydrogen, [H][H] → COCCNCC(F)(F)F	hydrogenation of the C=N bond	-23.8	-14.7
COCC=NCC1CC1 + chlorine, ClCl → ClCOCC=NCC1CC1 + hydrogen chloride, Cl	chlorination of a saturated carbon	-32.0	-31.4
COCC=NCC=O + water, O → COCC=NCC(O)O	hydration of the carbonyl group	-10.6	1.7
COCC=NCCN + chlorine, ClCl → COC(Cl)C=NCCN + hydrogen chloride, Cl	chlorination of a saturated carbon	-33.5	-33.0
COCC=NCF + hydrogen, [H][H] → COCCNCF	hydrogenation of the C=N bond	-24.8	-16.1
COCC=NCN + methane, C → C=NCN + CCOC	exchange of groups with methane	5.9	4.4